## Isomers of C15H25NO (calculated, gas phase, 298.15 K, from a machine-learned potential, ±0.3 kcal/mol)

isomer                                 enthalpy above the lowest of these (kcal/mol)
C#CN1CC[C@@]2(C(C)(C)CCO)CCC[C@H]2C1   0.0
C#CN1CC[C@@]2(C(C)(C)CCO)CCC[C@@H]2C1  11.8